Distorted molecules, calculated positions (Å), displacements from the relaxed shape (Å), forces (kcal/mol/Å, ±0.2) and work on the way back, half of force times distance (kcal/mol). Atoms in the order of the SMILES, hydrogens last

**CO[C@H]1O[C@H]1c1ccco1**

Positions:
C1 -0.402 0.515 2.943
O2 -0.158 -0.220 1.711
C3 -1.346 -0.466 0.957
O4 -1.786 0.632 0.261
C5 -1.214 -0.429 -0.484
C6 0.000 -0.206 -1.172
C7 1.240 0.363 -0.961
C8 1.985 0.257 -2.115
C9 1.224 -0.364 -3.014
O10 -0.018 -0.685 -2.430
H11 -0.788 1.469 2.721
H12 0.529 0.650 3.517
H13 -1.149 -0.069 3.550
H14 -2.070 -1.062 1.549
H15 -1.928 -1.081 -0.902
H16 1.520 0.758 0.063
H17 2.986 0.587 -2.330
H18 1.283 -0.575 -4.086

Displacements:
C1 0.017 0.012 -0.003
O2 -0.020 -0.021 -0.031
C3 -0.065 -0.027 -0.073
O4 0.028 -0.003 -0.016
C5 -0.004 0.057 -0.060
C6 -0.025 0.035 0.002
C7 0.008 0.045 -0.065
C8 -0.003 0.000 -0.007
C9 0.038 -0.026 0.011
O10 -0.001 -0.038 0.048
H11 0.028 -0.025 -0.008
H12 0.010 0.058 0.032
H13 -0.013 -0.018 -0.007
H14 -0.041 -0.048 -0.022
H15 -0.003 0.020 0.054
H16 -0.011 0.041 0.008
H17 -0.007 -0.016 -0.058
H18 -0.030 0.028 -0.028

Forces:
C1 -9.0 -47.7 1.8
O2 -11.6 -0.7 3.7
C3 45.3 7.3 64.5
O4 -29.9 28.1 -1.7
C5 -15.1 -19.7 39.0
C6 62.0 6.6 -31.1
C7 -30.5 15.9 100.6
C8 35.5 7.2 -22.8
C9 -56.0 -26.3 -23.4
O10 23.5 4.8 -41.3
H11 -13.9 27.6 -7.2
H12 -6.5 -10.4 -12.6
H13 16.8 15.1 -8.0
H14 5.7 8.4 -15.8
H15 -13.6 -8.3 -30.0
H16 -5.3 -10.3 -39.7
H17 0.1 3.1 5.9
H18 2.6 -0.9 18.2

Work:
C1 0.4
O2 -0.1
C3 3.9
O4 0.4
C5 1.7
C6 0.7
C7 3.0
C8 0.0
C9 0.9
O10 1.1
H11 0.5
H12 0.5
H13 0.2
H14 0.1
H15 0.9
H16 0.3
H17 0.2
H18 0.3

Sum of the work: 15.1 kcal/mol. Energy above the relaxed shape: 15.5 kcal/mol

**Cc1ccc(CC(=O)OCc2ccco2)cc1**

Positions:
C1 1.948 2.802 -2.246
C2 1.249 1.493 -2.048
C3 -0.126 1.386 -1.987
C4 -0.763 0.186 -1.765
C5 -0.051 -1.006 -1.558
C6 -0.676 -2.303 -1.236
C7 -0.844 -2.416 0.211
O8 -0.062 -2.970 0.948
O9 -1.966 -1.800 0.626
C10 -2.035 -1.583 2.076
C11 -1.225 -0.414 2.493
C12 0.088 -0.380 2.971
C13 0.336 1.018 3.150
C14 -0.773 1.679 2.777
O15 -1.721 0.839 2.408
C16 1.353 -0.921 -1.628
C17 2.002 0.282 -1.835
H18 1.370 3.453 -2.890
H19 2.150 3.317 -1.284
H20 2.958 2.694 -2.747
H21 -0.762 2.290 -2.164
H22 -1.825 0.117 -1.731
H23 -1.700 -2.326 -1.760
H24 -0.131 -3.127 -1.586
H25 -1.721 -2.511 2.598
H26 -3.094 -1.378 2.226
H27 0.750 -1.216 3.071
H28 1.277 1.486 3.450
H29 -1.059 2.703 2.839
H30 1.962 -1.810 -1.519
H31 3.082 0.365 -1.891

Displacements:
C1 -0.015 0.006 0.008
C2 -0.027 0.017 -0.006
C3 -0.011 -0.007 0.012
C4 -0.009 0.005 0.004
C5 -0.036 -0.022 0.024
C6 0.025 -0.009 0.039
C7 0.016 -0.011 -0.010
O8 0.019 -0.021 -0.013
O9 -0.004 -0.048 -0.008
C10 0.021 -0.010 0.011
C11 -0.018 0.034 -0.018
C12 0.013 -0.008 0.021
C13 -0.015 0.000 0.004
C14 0.014 0.005 -0.031
O15 0.029 0.037 -0.010
C16 -0.023 -0.012 -0.005
C17 -0.008 -0.025 0.018
H18 0.005 0.000 -0.007
H19 0.027 0.012 0.018
H20 0.024 0.032 -0.022
H21 -0.056 0.002 -0.016
H22 0.009 -0.023 -0.001
H23 -0.020 0.005 -0.012
H24 -0.033 0.006 0.023
H25 0.037 -0.019 0.036
H26 0.010 -0.015 -0.024
H27 0.013 -0.008 -0.017
H28 0.012 0.021 -0.039
H29 0.002 -0.010 0.042
H30 -0.001 -0.006 -0.050
H31 -0.010 0.020 -0.003

Forces:
C1 32.2 4.8 -4.2
C2 27.7 -35.0 13.5
C3 -19.5 36.0 -12.1
C4 6.8 -34.4 9.2
C5 34.0 33.8 -11.4
C6 -67.8 12.6 -39.3
C7 -2.8 -9.7 31.0
O8 -3.7 4.9 -1.7
O9 5.9 4.0 13.4
C10 -9.3 -3.1 -6.4
C11 44.3 -27.5 15.7
C12 -42.4 20.6 -19.3
C13 41.2 -2.8 6.3
C14 9.6 18.4 14.2
O15 -35.1 -22.3 -15.5
C16 0.5 -1.7 2.9
C17 -18.9 38.8 -12.4
H18 -4.3 5.2 1.0
H19 -6.3 -6.2 -11.8
H20 -25.9 -2.8 13.2
H21 16.1 -19.3 4.9
H22 -16.1 4.7 0.2
H23 30.3 -2.4 21.2
H24 21.9 -22.6 -10.5
H25 -3.8 17.6 -8.1
H26 1.3 -3.3 3.6
H27 1.0 -2.6 2.4
H28 -12.3 -5.8 -0.4
H29 0.6 8.4 -3.3
H30 -3.2 -2.0 2.5
H31 -2.1 -6.2 1.3

Work:
C1 0.2
C2 0.7
C3 0.1
C4 0.1
C5 1.1
C6 1.7
C7 0.1
O8 0.1
O9 0.2
C10 0.1
C11 1.0
C12 0.6
C13 0.3
C14 0.1
O15 0.8
C16 0.0
C17 0.5
H18 0.0
H19 0.2
H20 0.5
H21 0.5
H22 0.1
H23 0.4
H24 0.5
H25 0.4
H26 0.0
H27 0.0
H28 0.1
H29 0.1
H30 0.1
H31 0.1

Sum of the work: 10.9 kcal/mol. Energy above the relaxed shape: 10.9 kcal/mol

**Nc1ccc(NC(=O)Nc2ccncc2)cc1**

Positions:
N1 3.042 -0.283 3.909
C2 1.967 0.307 3.129
C3 0.615 -0.222 3.407
C4 -0.429 0.308 2.557
C5 -0.223 1.083 1.494
N6 -1.357 1.590 0.832
C7 -1.617 1.075 -0.489
O8 -2.709 1.501 -1.082
N9 -0.878 0.129 -0.967
C10 -0.879 -0.569 -2.187
C11 -1.891 -0.286 -3.201
C12 -1.881 -0.992 -4.370
N13 -0.981 -1.964 -4.606
C14 -0.007 -2.144 -3.695
C15 -0.012 -1.540 -2.407
C16 0.995 1.542 1.211
C17 2.135 1.145 1.963
H18 3.886 0.399 3.780
H19 2.822 -0.516 4.748
H20 0.492 -0.862 4.207
H21 -1.402 -0.143 2.859
H22 -2.005 2.266 1.114
H23 -0.040 -0.236 -0.345
H24 -2.652 0.524 -3.005
H25 -2.601 -0.737 -5.176
H26 0.613 -2.936 -3.888
H27 0.646 -1.807 -1.710
H28 1.237 2.264 0.372
H29 3.112 1.428 1.743

Displacements:
N1 0.006 -0.048 0.108
C2 0.019 0.070 0.054
C3 -0.038 -0.029 0.034
C4 -0.005 0.078 -0.051
C5 0.012 -0.020 -0.045
N6 -0.018 0.046 0.070
C7 0.080 -0.013 -0.004
O8 -0.046 -0.029 -0.008
N9 -0.015 0.025 0.005
C10 0.070 -0.027 0.015
C11 0.004 -0.032 -0.017
C12 -0.032 -0.007 -0.004
N13 -0.012 -0.015 0.035
C14 0.064 0.065 -0.010
C15 0.006 0.008 0.063
C16 -0.060 0.005 -0.031
C17 -0.002 0.043 -0.030
H18 0.037 0.042 0.002
H19 0.001 0.021 0.012
H20 0.000 0.009 0.005
H21 0.021 -0.026 0.023
H22 -0.015 0.058 -0.030
H23 0.077 -0.040 0.023
H24 -0.015 0.014 0.024
H25 -0.025 0.038 -0.036
H26 -0.032 0.054 0.014
H27 -0.091 0.004 0.031
H28 0.033 0.044 -0.045
H29 -0.023 -0.014 -0.006

Forces:
N1 65.0 120.1 -210.6
C2 -40.7 -47.3 1.5
C3 45.5 98.1 -88.5
C4 2.2 -109.4 114.1
C5 -57.6 46.7 -0.3
N6 23.2 -62.7 -100.2
C7 -160.2 102.7 19.6
O8 91.9 -27.3 42.5
N9 121.0 -85.0 23.0
C10 -103.3 66.8 -20.4
C11 -1.8 35.0 38.5
C12 -0.5 0.3 -7.9
N13 27.0 3.6 -3.6
C14 -72.4 26.3 22.3
C15 -5.5 -21.4 -94.0
C16 117.8 35.7 -25.8
C17 -51.8 -38.1 48.6
H18 -43.5 -49.3 24.1
H19 -35.8 -33.7 153.1
H20 -14.6 -27.5 31.6
H21 9.9 21.6 -19.2
H22 -15.1 19.4 14.8
H23 -55.1 30.9 -32.6
H24 26.2 -25.7 -3.7
H25 12.2 -11.4 16.4
H26 39.2 -37.2 -11.0
H27 64.3 -25.6 59.7
H28 -18.6 -23.0 22.8
H29 31.1 17.3 -14.8

Work:
N1 14.1
C2 2.0
C3 3.8
C4 7.2
C5 0.8
N6 5.2
C7 7.1
O8 1.9
N9 1.9
C10 4.7
C11 0.9
C12 0.0
N13 0.3
C14 1.6
C15 3.1
C16 3.0
C17 1.5
H18 1.8
H19 -0.5
H20 0.0
H21 0.4
H22 -0.5
H23 3.1
H24 0.4
H25 0.7
H26 1.7
H27 2.1
H28 1.3
H29 0.4

Sum of the work: 69.9 kcal/mol. Energy above the relaxed shape: 69.7 kcal/mol

**C#CCNC(=S)NS(C)(=O)=O**

Positions:
C1 -1.076 -1.866 -3.188
C2 -0.387 -1.938 -2.204
C3 0.432 -2.010 -0.998
N4 0.021 -0.974 -0.066
C5 0.720 -0.718 1.042
S6 2.114 -1.487 1.486
N7 0.195 0.285 1.866
S8 -0.763 1.547 1.405
C9 0.256 2.514 0.346
O10 -2.142 0.851 0.373
O11 -1.022 2.277 2.596
H12 -1.682 -1.808 -4.059
H13 0.342 -2.993 -0.530
H14 1.486 -1.872 -1.235
H15 -0.890 -0.549 -0.180
H16 0.752 0.462 2.690
H17 -0.359 3.337 -0.012
H18 1.102 2.886 0.916
H19 0.580 1.895 -0.486

Displacements:
C1 0.000 0.000 0.000
C2 0.000 0.000 0.000
C3 0.000 0.000 0.000
N4 0.000 0.000 0.000
C5 0.000 0.000 0.000
S6 0.000 0.000 0.000
N7 0.000 0.000 0.000
S8 0.000 0.000 0.000
C9 0.000 0.000 0.000
O10 -0.318 -0.161 -0.238
O11 0.000 0.000 0.000
H12 0.000 0.000 0.000
H13 0.000 0.000 0.000
H14 0.000 0.000 0.000
H15 0.000 0.000 0.000
H16 0.000 0.000 0.000
H17 0.000 0.000 0.000
H18 0.000 0.000 0.000
H19 0.000 0.000 0.000

Forces:
C1 -0.5 -0.1 -1.2
C2 0.4 0.0 0.7
C3 0.8 -0.2 0.4
N4 7.6 -1.6 4.4
C5 -1.3 -7.1 -9.8
S6 0.2 1.9 2.2
N7 -6.9 -0.6 -7.7
S8 -100.3 -64.0 -77.5
C9 -4.4 1.7 -11.6
O10 125.7 58.1 86.7
O11 -8.2 5.7 5.7
H12 0.3 -0.1 0.6
H13 -0.1 0.3 0.0
H14 0.2 -0.1 -0.3
H15 -10.2 7.0 0.9
H16 -0.9 2.2 2.8
H17 -0.6 -0.6 -0.4
H18 -0.7 -1.9 4.1
H19 -1.0 -0.7 0.0

Work:
C1 0.0
C2 0.0
C3 0.0
N4 0.0
C5 0.0
S6 0.0
N7 0.0
S8 0.0
C9 0.0
O10 35.0
O11 0.0
H12 0.0
H13 0.0
H14 0.0
H15 0.0
H16 0.0
H17 0.0
H18 0.0
H19 0.0

Sum of the work: 35.0 kcal/mol. Energy above the relaxed shape: 57.4 kcal/mol